Geometry and vibrations (computed, gas phase, Å, at the energy minimum)

**CC/N=C\O, C3H7NO**

12
C3H7NO
H -0.69 0.70 -2.10
C -0.28 1.26 -1.26
H -1.24 -2.09 1.55
H 1.08 -0.27 -0.65
H -1.09 1.86 -0.84
H 0.49 1.93 -1.63
O 0.71 -1.63 1.74
H 1.35 -1.02 1.37
C 0.26 0.32 -0.22
C -0.50 -1.41 1.15
H 0.69 0.90 0.62
N -0.79 -0.56 0.27

Frequencies (harmonic, cm-1): 60, 218, 241, 384, 398, 561, 718, 811, 883, 963, 1057, 1122, 1132, 1147, 1302, 1322, 1390, 1419, 1423, 1494, 1497, 1512, 1725, 2974, 3011, 3050, 3129, 3136, 3201, 3811
Zero-point energy: 269.7 kJ/mol
Entropy at 298.15 K (vibrations below 60 cm^-1 counted as 60): 318.5 J/(mol K)
Rotational constants (GHz): 16.641, 2.766, 2.444

**C[P@](CNO)n1ccnc1, C5H10N3OP**

20
C5H10N3OP
N 1.63 -0.66 -0.70
H 3.39 -1.03 -1.32
O 2.57 -1.52 -1.38
C -2.53 -0.21 -0.05
N -1.23 0.16 0.16
N -3.10 0.43 -1.04
H -3.00 -0.97 0.56
H 1.32 1.34 1.06
H 0.93 -0.49 -1.41
H -2.31 1.96 -2.32
C -0.97 1.14 -0.79
P -0.22 -0.56 1.38
H 0.09 1.63 2.32
C -2.12 1.29 -1.50
H 1.46 0.57 2.65
C 0.76 0.90 1.88
H -0.02 1.63 -0.85
C 1.01 -1.46 0.35
H 1.79 -1.78 1.04
H 0.53 -2.36 -0.04

Frequencies (harmonic, cm-1): 47, 92, 99, 114, 174, 191, 203, 255, 298, 309, 348, 435, 479, 635, 668, 712, 750, 756, 824, 849, 882, 890, 906, 912, 943, 1014, 1041, 1088, 1110, 1134, 1191, 1255, 1273, 1291, 1306, 1327, 1378, 1379, 1462, 1478, 1479, 1501, 1506, 1546, 3015, 3045, 3078, 3130, 3151, 3252, 3258, 3285, 3481, 3835
Zero-point energy: 419.0 kJ/mol
Entropy at 298.15 K (vibrations below 60 cm^-1 counted as 60): 432.1 J/(mol K)
Rotational constants (GHz): 1.716, 0.799, 0.665

**C#Cc1cccc(C(=O)CF)c1, C10H7FO**

19
C10H7FO
C -2.69 0.55 -1.17
C -1.43 1.38 -1.04
C -0.22 -0.43 0.23
C 2.14 -0.20 0.69
H 0.90 -4.12 2.67
F -2.43 -0.73 -1.61
O -1.48 2.55 -1.38
C 0.91 -3.20 2.13
H -1.13 -1.00 0.32
H -3.34 1.04 -1.89
H 3.05 -0.59 1.13
H 3.08 1.56 -0.10
C 0.95 -0.92 0.81
C -0.20 0.79 -0.45
C 2.16 1.01 -0.00
H 0.98 2.45 -1.09
H -3.19 0.49 -0.20
C 0.99 1.51 -0.56
C 0.93 -2.16 1.53

Frequencies (harmonic, cm-1): 41, 79, 99, 118, 158, 194, 251, 356, 369, 430, 458, 489, 534, 549, 575, 630, 665, 683, 700, 713, 822, 875, 920, 953, 1006, 1012, 1015, 1083, 1102, 1113, 1185, 1210, 1261, 1306, 1330, 1348, 1394, 1450, 1496, 1520, 1624, 1648, 1744, 2169, 3057, 3143, 3195, 3209, 3217, 3223, 3463
Zero-point energy: 366.0 kJ/mol
Entropy at 298.15 K (vibrations below 60 cm^-1 counted as 60): 429.7 J/(mol K)
Rotational constants (GHz): 1.449, 0.672, 0.476

**CC(=O)NCSC[N+](=O)[O-], C4H8N2O3S**

18
C4H8N2O3S
H -2.81 -0.11 1.38
H 1.29 0.14 -1.63
O -1.03 0.50 -1.24
S 2.21 0.70 0.52
O 1.39 -2.51 -1.49
H -0.60 0.65 1.85
C -2.38 -0.51 0.47
C -1.27 0.37 -0.05
N -0.52 1.00 0.91
H -1.96 -1.49 0.68
H 0.89 2.47 1.26
C 0.68 1.69 0.54
N 1.26 -1.67 -0.61
O 0.64 -1.82 0.42
H 0.53 2.13 -0.44
H -3.14 -0.60 -0.30
H 2.89 -0.61 -1.35
C 1.94 -0.34 -0.90

Frequencies (harmonic, cm-1): 25, 54, 68, 108, 124, 135, 214, 234, 319, 355, 432, 466, 516, 566, 596, 646, 680, 712, 824, 830, 902, 917, 992, 1034, 1063, 1131, 1251, 1263, 1294, 1299, 1343, 1395, 1404, 1431, 1455, 1479, 1494, 1544, 1620, 1750, 3055, 3088, 3099, 3133, 3158, 3171, 3178, 3632
Zero-point energy: 355.7 kJ/mol
Entropy at 298.15 K (vibrations below 60 cm^-1 counted as 60): 440.7 J/(mol K)
Rotational constants (GHz): 1.372, 1.089, 0.743

**C=CC[C@H]1CO1, C5H8O**

14
C5H8O
H 0.42 1.93 0.14
H 1.08 -1.07 -0.12
H 2.31 2.19 -1.36
C 0.96 1.06 -0.20
O -1.93 0.26 0.66
C -0.97 -0.48 -0.10
H -2.77 -1.68 0.37
H -1.18 -0.49 -1.16
C 0.46 -0.26 0.29
C 2.00 1.21 -1.03
H 0.53 -0.31 1.38
C -1.91 -1.17 0.79
H 2.56 0.36 -1.39
H -1.56 -1.54 1.74

Frequencies (harmonic, cm-1): 84, 92, 221, 343, 428, 468, 648, 791, 871, 918, 929, 939, 982, 1027, 1085, 1109, 1162, 1165, 1187, 1271, 1287, 1310, 1326, 1449, 1461, 1474, 1534, 1696, 3035, 3085, 3112, 3133, 3143, 3161, 3206, 3236
Zero-point energy: 313.2 kJ/mol
Entropy at 298.15 K (vibrations below 60 cm^-1 counted as 60): 333.1 J/(mol K)
Rotational constants (GHz): 12.424, 1.859, 1.750

**NCCOCOCc1ccc(C(F)(F)F)cc1, C11H14F3NO2**

31
C11H14F3NO2
C 1.12 1.39 0.10
H -0.27 3.24 2.89
C 0.15 -3.64 -0.36
C 0.03 3.47 0.30
H -0.31 3.51 -0.73
F -0.38 -5.88 -0.84
H 1.16 0.43 0.62
H -1.15 0.90 -1.06
C 0.94 -1.74 -1.59
N -0.39 4.19 2.57
H 1.67 -1.28 -2.24
H 2.07 1.91 0.17
O 0.89 1.22 -1.27
H -1.65 -3.36 0.77
C 1.09 -3.06 -1.21
H -1.03 5.21 0.87
F -0.22 -5.34 1.24
C -0.93 4.18 1.22
C 0.28 -5.09 0.02
H -1.04 4.63 3.21
O 0.11 2.11 0.74
H 1.93 -3.65 -1.56
C -1.07 -1.57 -0.28
C -0.14 -0.98 -1.13
F 1.55 -5.50 0.02
H 1.02 3.92 0.37
C -0.28 0.46 -1.55
H -0.41 0.52 -2.63
H -1.91 3.70 1.14
H -1.90 -0.99 0.10
C -0.93 -2.91 0.11

Frequencies (harmonic, cm-1): 1, 9, 23, 39, 43, 72, 113, 133, 177, 220, 238, 253, 303, 316, 328, 359, 406, 407, 416, 472, 502, 523, 585, 600, 642, 645, 652, 743, 775, 830, 837, 859, 862, 877, 922, 951, 978, 995, 1007, 1018, 1039, 1090, 1096, 1110, 1128, 1139, 1170, 1178, 1180, 1203, 1206, 1225, 1238, 1265, 1290, 1333, 1339, 1346, 1351, 1358, 1398, 1404, 1440, 1451, 1454, 1503, 1508, 1511, 1522, 1559, 1632, 1655, 1669, 2991, 3018, 3038, 3046, 3073, 3082, 3098, 3107, 3183, 3190, 3209, 3212, 3513, 3599
Zero-point energy: 648.9 kJ/mol
Entropy at 298.15 K (vibrations below 60 cm^-1 counted as 60): 550.0 J/(mol K)
Rotational constants (GHz): 1.141, 0.158, 0.150